Heats of reaction (calculated, isolated molecules, 298.15 K, ±0.7 kcal/mol)

{"reaction": "NCC=NCC=O + [H][H] (hydrogen) = NCCNCC=O", "delta_h_kcal_per_mol": -21.6, "gibbs_energy_of_reaction_kcal_per_mol": -11.9, "log10_k": 8.7}
{"reaction": "NCC=NCC=O + C (methane) = CC=NCC=O + CN (methylamine)", "delta_h_kcal_per_mol": 4.2, "gibbs_energy_of_reaction_kcal_per_mol": 2.5, "log10_k": -1.8}
{"reaction": "NCC=NCC=O + OO (hydrogen peroxide) = NCC=NCC(=O)O + O (water)", "delta_h_kcal_per_mol": -87.8, "gibbs_energy_of_reaction_kcal_per_mol": -85.7, "log10_k": 62.8}
{"reaction": "NCC=NCC=O + CO (methanol) = COC(O)CN=CCN", "delta_h_kcal_per_mol": -13.0, "gibbs_energy_of_reaction_kcal_per_mol": 0.1, "log10_k": -0.1}
{"reaction": "O=C(CF)Nc1cccc(C(F)(F)F)c1 + O[N+](=O)[O-] (nitric acid) = O=C(CF)Nc1ccc([N+](=O)[O-])c(C(F)(F)F)c1 + O (water)", "delta_h_kcal_per_mol": -22.1, "gibbs_energy_of_reaction_kcal_per_mol": -20.2, "log10_k": 14.8}
{"reaction": "O=C(CF)Nc1cccc(C(F)(F)F)c1 + O (water) = Nc1cccc(C(F)(F)F)c1 + O=C(O)CF", "delta_h_kcal_per_mol": 5.5, "gibbs_energy_of_reaction_kcal_per_mol": 3.6, "log10_k": -2.6}
{"reaction": "O=C(CF)Nc1cccc(C(F)(F)F)c1 + ClCl (chlorine) = O=C(CF)Nc1cccc(C(F)(F)F)c1Cl + Cl (hydrogen chloride)", "delta_h_kcal_per_mol": -26.4, "gibbs_energy_of_reaction_kcal_per_mol": -25.4, "log10_k": 18.6}
{"reaction": "O=C(CF)Nc1cccc(C(F)(F)F)c1 + O[N+](=O)[O-] (nitric acid) = O=C(CF)Nc1cc([N+](=O)[O-])cc(C(F)(F)F)c1 + O (water)", "delta_h_kcal_per_mol": -28.0, "gibbs_energy_of_reaction_kcal_per_mol": -26.5, "log10_k": 19.5}
{"reaction": "CC(=O)Nc1cc(Br)n[nH]1 + ClCl (chlorine) = O=C(CCl)Nc1cc(Br)n[nH]1 + Cl (hydrogen chloride)", "delta_h_kcal_per_mol": -26.1, "gibbs_energy_of_reaction_kcal_per_mol": -25.0, "log10_k": 18.3}
{"reaction": "CC(=O)Nc1cc(Br)n[nH]1 + O (water) = CC(=O)O (acetic acid) + Nc1cc(Br)n[nH]1", "delta_h_kcal_per_mol": 5.0, "gibbs_energy_of_reaction_kcal_per_mol": 3.1, "log10_k": -2.3}
{"reaction": "CC(=O)Nc1cc(Br)n[nH]1 + ClCl (chlorine) = CC(=O)Nc1[nH]nc(Br)c1Cl + Cl (hydrogen chloride)", "delta_h_kcal_per_mol": -26.4, "gibbs_energy_of_reaction_kcal_per_mol": -26.0, "log10_k": 19.1}
{"reaction": "CC(=O)Nc1cc(Br)n[nH]1 + Cl (hydrogen chloride) = CC(=O)Nc1cc(Cl)n[nH]1 + Br (hydrogen bromide)", "delta_h_kcal_per_mol": 0.9, "gibbs_energy_of_reaction_kcal_per_mol": 0.9, "log10_k": -0.7}
{"reaction": "COC(=O)c1csc(Br)n1 + Cl (hydrogen chloride) = COC(=O)c1csc(Cl)n1 + Br (hydrogen bromide)", "delta_h_kcal_per_mol": 1.2, "gibbs_energy_of_reaction_kcal_per_mol": 1.2, "log10_k": -0.9}
{"reaction": "COC(=O)c1csc(Br)n1 + ClCl (chlorine) = COC(=O)c1nc(Br)sc1Cl + Cl (hydrogen chloride)", "delta_h_kcal_per_mol": -21.8, "gibbs_energy_of_reaction_kcal_per_mol": -21.3, "log10_k": 15.6}
{"reaction": "COC(=O)c1csc(Br)n1 + O (water) = CO (methanol) + O=C(O)c1csc(Br)n1", "delta_h_kcal_per_mol": 4.2, "gibbs_energy_of_reaction_kcal_per_mol": 3.2, "log10_k": -2.4}
{"reaction": "COC(=O)c1csc(Br)n1 + ClCl (chlorine) = O=C(OCCl)c1csc(Br)n1 + Cl (hydrogen chloride)", "delta_h_kcal_per_mol": -27.7, "gibbs_energy_of_reaction_kcal_per_mol": -26.8, "log10_k": 19.6}
{"reaction": "O=CCCc1cccs1 + NO (hydroxylamine) = ON=CCCc1cccs1 + O (water)", "delta_h_kcal_per_mol": -12.4, "gibbs_energy_of_reaction_kcal_per_mol": -10.8, "log10_k": 7.9}
{"reaction": "O=CCCc1cccs1 + [H][H] (hydrogen) = OCCCc1cccs1", "delta_h_kcal_per_mol": -17.3, "gibbs_energy_of_reaction_kcal_per_mol": -8.7, "log10_k": 6.4}
{"reaction": "O=CCCc1cccs1 + ClCl (chlorine) = O=CCCc1ccc(Cl)s1 + Cl (hydrogen chloride)", "delta_h_kcal_per_mol": -25.5, "gibbs_energy_of_reaction_kcal_per_mol": -25.1, "log10_k": 18.4}
{"reaction": "O=CCCc1cccs1 + C (methane) = CCC=O (propanal) + Cc1cccs1 (2-methylthiophene)", "delta_h_kcal_per_mol": 2.4, "gibbs_energy_of_reaction_kcal_per_mol": -0.4, "log10_k": 0.3}
{"reaction": "COC(O)C(=O)OCS(C)(=O)=O + C (methane) = CC(=O)OCS(C)(=O)=O + COCO", "delta_h_kcal_per_mol": 2.7, "gibbs_energy_of_reaction_kcal_per_mol": -0.2, "log10_k": 0.2}
{"reaction": "COC(O)C(=O)OCS(C)(=O)=O + O (water) = COC(O)C(=O)O + CS(=O)(=O)CO", "delta_h_kcal_per_mol": -0.1, "gibbs_energy_of_reaction_kcal_per_mol": -2.1, "log10_k": 1.5}
{"reaction": "COC(O)C(=O)OCS(C)(=O)=O = COC(=O)C(=O)OCS(C)(=O)=O + [H][H] (hydrogen)", "delta_h_kcal_per_mol": 9.5, "gibbs_energy_of_reaction_kcal_per_mol": 0.5, "log10_k": -0.4}
{"reaction": "COC(O)C(=O)OCS(C)(=O)=O + C (methane) = COC(C)O + CS(=O)(=O)COC=O", "delta_h_kcal_per_mol": 5.3, "gibbs_energy_of_reaction_kcal_per_mol": 3.0, "log10_k": -2.2}
{"reaction": "CC(=O)CNC(=S)NC1CC1 + [H][H] (hydrogen) = CC(=O)CNC(=S)NC(C)C", "delta_h_kcal_per_mol": -37.5, "gibbs_energy_of_reaction_kcal_per_mol": -29.6, "log10_k": 21.7}
{"reaction": "CC(=O)CNC(=S)NC1CC1 + NO (hydroxylamine) = CC(CNC(=S)NC1CC1)=NO + O (water)", "delta_h_kcal_per_mol": -8.6, "gibbs_energy_of_reaction_kcal_per_mol": -6.5, "log10_k": 4.8}
{"reaction": "CC(=O)CNC(=S)NC1CC1 + O (water) = CC(O)(O)CNC(=S)NC1CC1", "delta_h_kcal_per_mol": -6.8, "gibbs_energy_of_reaction_kcal_per_mol": 6.2, "log10_k": -4.6}
{"reaction": "CC(=O)CNC(=S)NC1CC1 + [H][H] (hydrogen) = CC(O)CNC(=S)NC1CC1", "delta_h_kcal_per_mol": -13.5, "gibbs_energy_of_reaction_kcal_per_mol": -3.3, "log10_k": 2.4}
{"reaction": "CC(CCC=O)P(C)(C)=O + ClCl (chlorine) = CP(C)(=O)C(CCl)CCC=O + Cl (hydrogen chloride)", "delta_h_kcal_per_mol": -26.9, "gibbs_energy_of_reaction_kcal_per_mol": -27.0, "log10_k": 19.8}
{"reaction": "CC(CCC=O)P(C)(C)=O + CO (methanol) = COC(O)CCC(C)P(C)(C)=O", "delta_h_kcal_per_mol": -14.2, "gibbs_energy_of_reaction_kcal_per_mol": -1.0, "log10_k": 0.8}
{"reaction": "CC(CCC=O)P(C)(C)=O + O (water) = CC(CCC(O)O)P(C)(C)=O", "delta_h_kcal_per_mol": -9.5, "gibbs_energy_of_reaction_kcal_per_mol": 2.2, "log10_k": -1.6}
{"reaction": "CC(CCC=O)P(C)(C)=O + [H][H] (hydrogen) = CC(CCCO)P(C)(C)=O", "delta_h_kcal_per_mol": -18.6, "gibbs_energy_of_reaction_kcal_per_mol": -9.6, "log10_k": 7.0}